## Calculated reaction thermochemistry (isolated molecules, 298.15 K, machine-learned potential, ±3 kJ/mol)

reaction	ΔH (kJ/mol)	Gibbs energy of reaction (kJ/mol)	log10 K
C=CCN(C=O)CC(C)(C)C + water, O → CC(C)(C)CN(C=O)CCCO	-53	-2	0.4
C=CCN(C=O)CC(C)(C)C + methane, C → ethylene, C=C + CCN(C=O)CC(C)(C)C	21	15	-2.7
C=CCN(C=O)CC(C)(C)C + chlorine, ClCl → C=CCN(C=O)C(Cl)C(C)(C)C + hydrogen chloride, Cl	-119	-117	20.4
C=CCN(C=O)CC(C)(C)C + hydrogen bromide, Br → CC(Br)CN(C=O)CC(C)(C)C	-82	-36	6.3
C=CCN(C=O)CC(C)(C)C + bromine, BrBr → CC(C)(C)CN(C=O)CC(Br)CBr	-124	-75	13.1
C=CCN(C=O)CC(C)(C)C + hydrogen peroxide, OO → C=CCN(CC(C)(C)C)C(=O)O + water, O	-344	-338	59.3
C=CCN(C=O)CC(C)(C)C + hydrogen, [H][H] → CCCN(C=O)CC(C)(C)C	-127	-91	15.9
C=CCN(C=O)CC(C)(C)C + hydrogen chloride, Cl → CC(Cl)CN(C=O)CC(C)(C)C	-78	-33	5.8
C=CCN(C=O)CC(F)F + hydrogen, [H][H] → CCCN(C=O)CC(F)F	-129	-92	16.1
C=CCN(C=O)CC(F)F + water, O → CC(O)CN(C=O)CC(F)F	-51	-4	0.7
C=CCN(C=O)CC(F)F + water, O → C=CCNCC(F)F + formic acid, O=CO	36	30	-5.3
C=CCN(C=O)CC(F)F + 1,3-butadiene, C=CC=C → O=CN(CC(F)F)CC1CC=CCC1	-169	-105	18.3
C=CCN(C=O)CC(F)F + hydrogen bromide, Br → CC(Br)CN(C=O)CC(F)F	-80	-33	5.8
C=CCN(C=O)CC(F)F + methane, C → C=CCN(C)C=O + CC(F)F	10	0	0.0
C=CCN(C=O)CC(F)F + methane, C → ethylene, C=C + CCN(C=O)CC(F)F	20	16	-2.8
C=CCN(C=O)CC(F)F + water, O → O=CN(CCCO)CC(F)F	-34	13	-2.2